Calculated geometry of COC[C@@H]1C=C(CO)C1, C7H12O2 (gas phase, Å, at the energy minimum):

21
COC[C@@H]1C=C(CO)C1
C 0.3483 -0.1767 -3.6263
O -0.3987 -0.3870 -2.4519
C -0.0323 0.5192 -1.4351
C -0.8219 0.1972 -0.1937
C -0.4204 0.9625 1.0526
C -0.0160 -0.1345 1.7108
C 0.5249 -0.3769 3.0731
O 0.5624 0.7954 3.8650
C -0.3583 -1.0802 0.5761
H 1.4165 -0.3364 -3.4486
H 0.2070 0.8390 -4.0088
H -0.0012 -0.8893 -4.3676
H 1.0423 0.4372 -1.2210
H -0.2289 1.5494 -1.7608
H -1.8884 0.2047 -0.4227
H -0.4438 2.0132 1.3063
H 1.5532 -0.7348 3.0121
H -0.0578 -1.1668 3.5610
H -0.3243 1.1611 3.8822
H -1.1462 -1.8027 0.7865
H 0.4836 -1.5936 0.1108

Rotational constants (GHz): 5.626, 0.628, 0.609